## Effects of one substituent (computed, isolated molecules)

### Length of the C#C bond

substituent: molecule | length of the C#C bond (Å)
nitro: C#CCC#CC[N+](=O)[O-] | 1.203
ethynyl: C#CCC#CCC#C | 1.204
acetoxy: C#CCC#CCOC(C)=O | 1.204
bromo: C#CCC#CCBr | 1.205
mercapto: C#CCC#CCS | 1.205
phenyl: C#CCC#CCc1ccccc1 | 1.205
benzyl: C#CCC#CCCc1ccccc1 | 1.205
hydroxy: C#CCC#CCO | 1.205
methyl: C#CCC#CCC | 1.206
tert-butyl: C#CCC#CCC(C)(C)C | 1.206
dimethylamino: C#CCC#CCN(C)C | 1.206
amino: C#CCC#CCN | 1.206

### Length of the C:N bond

substituent: molecule | length of the C:N bond (Å)
isopropyl: CC(C)c1cc(C(C)(C)C)no1 | 1.308
methoxy: COc1cc(C(C)(C)C)no1 | 1.308
cyclopropyl: CC(C)(C)c1cc(C2CC2)on1 | 1.308
phenyl: CC(C)(C)c1cc(-c2ccccc2)on1 | 1.309
bromo: CC(C)(C)c1cc(Br)on1 | 1.310
acetamido: CC(=O)Nc1cc(C(C)(C)C)no1 | 1.310
chloro: CC(C)(C)c1cc(Cl)on1 | 1.310
cyano: CC(C)(C)c1cc(C#N)on1 | 1.310
methylsulfonyl: CC(C)(C)c1cc(S(C)(=O)=O)on1 | 1.310
carbamoyl: CC(C)(C)c1cc(C(N)=O)on1 | 1.311
hydroxy: CC(C)(C)c1cc(O)on1 | 1.311
nitro: CC(C)(C)c1cc([N+](=O)[O-])on1 | 1.313

### Length of the N-S bond

substituent: molecule | length of the N-S bond (Å)
dimethylamino: CC(C)c1cccc(S(=O)(=O)NCN(C)C)c1 | 1.626
methoxy: COCNS(=O)(=O)c1cccc(C(C)C)c1 | 1.627
hydroxymethyl: CC(C)c1cccc(S(=O)(=O)NCCO)c1 | 1.632
isopropyl: CC(C)CNS(=O)(=O)c1cccc(C(C)C)c1 | 1.633
methyl: CCNS(=O)(=O)c1cccc(C(C)C)c1 | 1.634
H: CNS(=O)(=O)c1cccc(C(C)C)c1 | 1.635
ethyl: CCCNS(=O)(=O)c1cccc(C(C)C)c1 | 1.635
tert-butyl: CC(C)c1cccc(S(=O)(=O)NCC(C)(C)C)c1 | 1.635
trifluoromethyl: CC(C)c1cccc(S(=O)(=O)NCC(F)(F)F)c1 | 1.643
methylsulfonyl: CC(C)c1cccc(S(=O)(=O)NCS(C)(=O)=O)c1 | 1.644
carboxy: CC(C)c1cccc(S(=O)(=O)NCC(=O)O)c1 | 1.645
bromo: CC(C)c1cccc(S(=O)(=O)NCBr)c1 | 1.650